## Geometry (calculated, gas phase, Å, at the energy minimum)

23
C11H7N3O2
H 1.31 3.26 0.88
C 0.02 0.22 0.04
O 0.55 2.18 4.52
N -0.87 -5.00 -2.71
H -0.49 0.78 -2.82
C -0.76 -3.86 -2.54
H 0.85 1.84 -1.10
O 1.36 3.72 3.22
H -0.24 0.21 3.44
C 0.60 1.49 -0.12
N -0.36 -1.96 -1.07
C -0.47 -0.23 -2.45
C -0.28 -0.24 1.33
N 0.84 2.63 3.42
C -0.01 0.55 2.44
H -0.17 -2.52 -0.26
H -0.93 -1.48 -4.25
C 0.86 2.28 0.99
C -0.25 -0.60 -1.14
C 0.56 1.80 2.25
H -0.76 -1.20 1.47
C -0.63 -2.46 -2.32
C -0.71 -1.40 -3.20
SMILES: N#Cc1ccc(-c2ccc([N+](=O)[O-])cc2)[nH]1

31
C15H16
C -2.56 -3.01 -2.67
H -2.82 1.32 2.58
C -0.61 -1.34 0.14
H 2.09 -0.90 1.21
H 3.12 0.77 2.88
H -0.05 2.44 -0.37
C 0.98 0.64 0.18
H -2.24 -3.15 -3.70
C -0.10 -0.21 -1.91
C -1.95 1.50 2.00
H 0.44 0.56 -2.45
C -1.63 -2.09 -1.93
H 1.77 0.94 -0.53
C 1.67 0.09 1.42
H 2.93 3.19 2.40
H 0.94 -0.03 2.22
C 2.77 1.04 1.88
C -1.45 -2.20 -0.56
C 2.31 2.47 1.89
H -1.05 -0.97 -3.67
C 1.17 2.88 1.32
H 0.87 3.91 1.39
H -2.60 -3.99 -2.19
C -0.94 -1.08 -2.60
C 0.25 1.95 0.56
C 0.08 -0.33 -0.53
H -0.50 -1.45 1.20
C -0.97 1.70 1.34
H 3.64 0.95 1.23
H -3.57 -2.61 -2.69
H -1.97 -2.98 -0.02
SMILES: C#C[C@H]1C=CCC[C@H]1c1ccc(C)cc1

20
C10H8S2
S 2.73 -0.24 1.02
H -4.90 -0.65 -1.68
C 3.95 0.93 1.26
C 3.54 2.18 0.90
C -1.62 -0.93 -0.42
H 1.68 3.06 0.08
H 4.91 0.64 1.66
S -2.72 0.24 -1.04
C 2.20 2.18 0.42
C -2.20 -2.18 -0.41
H -4.16 -3.06 -0.96
C -3.54 -2.18 -0.90
C -3.95 -0.94 -1.28
H -1.68 -3.06 -0.06
H -0.30 1.46 -0.37
C 1.62 0.94 0.42
C 0.28 0.61 -0.01
C -0.28 -0.61 0.01
H 0.30 -1.46 0.37
H 4.16 3.06 0.98
SMILES: C(=C\c1cccs1)/c1cccs1

18
C5H6F3NO2S
C 1.83 0.03 2.00
C 0.75 0.14 3.04
H -2.29 0.51 -3.58
F -0.03 -0.94 3.08
H -0.52 0.32 -3.74
F -0.05 1.19 2.82
C 1.60 -0.14 0.70
H 2.43 -0.22 0.01
F 1.29 0.30 4.25
O -2.35 -0.17 -0.80
C -1.33 0.59 -3.07
H -1.20 1.58 -2.65
O -1.44 -1.90 -2.32
H 2.84 0.09 2.39
N 0.19 -0.40 -1.17
H -0.62 -0.17 0.72
S -1.38 -0.59 -1.77
C 0.27 -0.24 0.10
SMILES: CS(=O)(=O)/N=C/C=C\C(F)(F)F

18
C5H6F3NO2S
N -0.23 -0.68 -1.06
C 0.02 1.94 1.50
H -0.82 1.23 -0.97
O -0.26 -2.39 0.81
C -0.66 3.12 0.86
C -0.32 0.44 -0.43
H 0.66 -0.04 1.47
H 0.39 2.12 2.49
H 0.80 -4.08 -1.23
H 0.85 -2.80 -2.48
O 1.91 -1.68 -0.15
F -0.65 4.16 1.69
C 0.34 -3.16 -1.60
H -0.72 -3.31 -1.79
F -0.05 3.50 -0.27
F -1.93 2.87 0.55
S 0.52 -1.98 -0.32
C 0.16 0.74 0.92
SMILES: CS(=O)(=O)/N=C\C=C/C(F)(F)F